Calculated conformers (gas phase, atoms numbered as in the SMILES, hydrogens last, machine-learned potential, ±0.1 kcal/mol)

CS(=O)(=O)[C@@H]1C[C@H](C(N)=O)CN1:

conformer  shape                                                                                   ΔE (kcal/mol)
1          C1-S2-C5-C6 171°; C6-C7-C8-N9 -56°; C7-C8-N9-H20 -1°; hydrogen bond N9-H···O4 2.03 Å    0.00
2          C1-S2-C5-C6 -79°; C6-C7-C8-N9 -53°; C7-C8-N9-H20 -175°; hydrogen bond N9-H···O4 1.99 Å  0.51
3          C1-S2-C5-C6 55°; C6-C7-C8-N9 137°; C7-C8-N9-H20 -180°                                   2.32
4          C1-S2-C5-C6 -73°; C6-C7-C8-N9 -164°; C7-C8-N9-H20 18°                                   3.69

CS(=O)(=O)[C@@H]1C[C@@H]([C@H](O)c2ccnc([C@@H](O)Cl)c2)NCS1:

conformer  shape                                                                                                                                                                                                      ΔE (kcal/mol)
1          C1-S2-C5-C6 -171°; C6-C7-C8-O9 -178°; C7-C8-O9-H30 -30°; C7-C8-C10-C11 -89°; N13-C14-C15-O16 -17°; S2 on C5 axial; C8 on C7 equatorial; hydrogen bond O9-H···N19 2.15 Å; hydrogen bond O16-H···N13 2.01 Å  0.00
2          C1-S2-C5-C6 -170°; C6-C7-C8-O9 177°; C7-C8-O9-H30 179°; C7-C8-C10-C11 77°; N13-C14-C15-O16 -19°; S2 on C5 axial; C8 on C7 equatorial; hydrogen bond O16-H···N13 2.01 Å                                     4.42
3          C1-S2-C5-C6 -54°; C6-C7-C8-O9 -178°; C7-C8-O9-H30 -31°; C7-C8-C10-C11 91°; N13-C14-C15-O16 -20°; S2 on C5 axial; C8 on C7 equatorial; hydrogen bond O9-H···N19 2.15 Å; hydrogen bond O16-H···N13 2.02 Å    4.43
4          C1-S2-C5-C6 -169°; C6-C7-C8-O9 -177°; C7-C8-O9-H30 -32°; C7-C8-C10-C11 95°; N13-C14-C15-O16 134°; S2 on C5 axial; C8 on C7 equatorial; hydrogen bond O9-H···N19 2.16 Å                                     6.50

CS(=O)(=O)[C@@H]1C[C@H]([C@@H](O)c2ccnc([C@@H](O)Cl)c2)NCS1:

conformer  shape                                                                                                                                                                                                      ΔE (kcal/mol)
1          C1-S2-C5-C6 -173°; C6-C7-C8-O9 -70°; C7-C8-O9-H30 -67°; C7-C8-C10-C11 -111°; N13-C14-C15-O16 -18°; hydrogen bond O16-H···N13 2.00 Å; hydrogen bond N19-H···O4 2.06 Å                                       0.00
2          C1-S2-C5-C6 65°; C6-C7-C8-O9 178°; C7-C8-O9-H30 33°; C7-C8-C10-C11 87°; N13-C14-C15-O16 -20°; S2 on C5 equatorial; C8 on C7 equatorial; hydrogen bond O9-H···N19 2.15 Å; hydrogen bond O16-H···N13 2.02 Å  0.68
3          C1-S2-C5-C6 65°; C6-C7-C8-O9 -60°; C7-C8-O9-H30 -165°; C7-C8-C10-C11 -98°; N13-C14-C15-O16 -18°; S2 on C5 equatorial; C8 on C7 equatorial; hydrogen bond O16-H···N13 2.02 Å                                0.98
4          C1-S2-C5-C6 65°; C6-C7-C8-O9 179°; C7-C8-O9-H30 33°; C7-C8-C10-C11 90°; N13-C14-C15-O16 149°; S2 on C5 equatorial; C8 on C7 equatorial; hydrogen bond O9-H···N19 2.15 Å                                    2.78
5          C1-S2-C5-C6 64°; C6-C7-C8-O9 53°; C7-C8-O9-H30 177°; C7-C8-C10-C11 -77°; N13-C14-C15-O16 -17°; S2 on C5 equatorial; C8 on C7 equatorial; hydrogen bond O16-H···N13 2.00 Å                                  2.91

CS(=O)(=O)[C@@H]1C[C@H]([C@H](O)c2ccnc([C@@H](O)Cl)c2)NCS1:

conformer  shape                                                                                                                                                                                                 ΔE (kcal/mol)
1          C1-S2-C5-C6 -173°; C6-C7-C8-O9 -178°; C7-C8-O9-H30 40°; C7-C8-C10-C11 -95°; N13-C14-C15-O16 -18°; hydrogen bond O9-H···N19 2.14 Å; hydrogen bond O16-H···N13 2.01 Å; hydrogen bond N19-H···O4 2.06 Å  0.00
2          C1-S2-C5-C6 -58°; C6-C7-C8-O9 172°; C7-C8-O9-H30 42°; C7-C8-C10-C11 -116°; N13-C14-C15-O16 -18°; S2 on C5 axial; C8 on C7 axial; hydrogen bond O9-H···N19 2.15 Å; hydrogen bond O16-H···N13 2.00 Å    3.04
3          C1-S2-C5-C6 62°; C6-C7-C8-O9 -176°; C7-C8-O9-H30 42°; C7-C8-C10-C11 84°; N13-C14-C15-O16 -16°; hydrogen bond O9-H···N19 2.12 Å; hydrogen bond O16-H···N13 2.00 Å                                      4.24
4          C1-S2-C5-C6 65°; C6-C7-C8-O9 -68°; C7-C8-O9-H30 179°; C7-C8-C10-C11 92°; N13-C14-C15-O16 148°; S2 on C5 equatorial; C8 on C7 equatorial                                                               5.75